Vibrations of N#Cc1cccc(S(=O)(=O)Nc2cnsn2)c1C(=O)CN, C11H9N5O3S2 (calculated, gas phase, harmonic):

Frequencies (harmonic, cm-1): 21, 28, 47, 54, 74, 91, 111, 139, 143, 158, 165, 212, 226, 237, 290, 293, 313, 321, 352, 369, 398, 416, 457, 504, 518, 528, 540, 573, 597, 610, 616, 644, 658, 711, 721, 757, 772, 780, 811, 818, 844, 852, 873, 898, 928, 949, 954, 1008, 1031, 1056, 1098, 1125, 1153, 1176, 1191, 1218, 1233, 1257, 1269, 1312, 1329, 1330, 1390, 1407, 1422, 1467, 1471, 1479, 1487, 1550, 1610, 1634, 1662, 1758, 2282, 3033, 3083, 3203, 3213, 3222, 3255, 3463, 3521, 3615
Zero-point energy: 5.603 eV
Entropy at 298.15 K (vibrations below 60 cm^-1 counted as 60): 592.5 J/(mol K)
Rotational constants (GHz): 0.458, 0.198, 0.181